Geometry, calculated (gas phase, Å, at the energy minimum)

C#C/C(=C/C(F)(F)F)C1CC1, C8H7F3:

18
C#C/C(=C/C(F)(F)F)C1CC1
C -1.2866 0.6291 -1.8950
H -2.5605 0.0044 -0.2459
C -0.9807 -0.2331 1.7962
H 2.7916 -0.1264 1.2112
F -0.3536 1.5742 -2.0333
C 1.6753 -0.3944 -0.6994
C -1.2803 -0.5543 2.9207
H 2.4245 0.1151 -1.2850
C 0.8676 0.4312 0.2612
F -0.9089 -0.4107 -2.6552
H 1.1681 -1.1994 -1.2080
H 1.1199 1.4808 0.3233
F -2.4165 1.1082 -2.4320
C -1.5303 0.2325 -0.4749
H 1.5214 -1.4315 1.2557
C 1.8906 -0.5345 0.7812
C -0.5840 0.1441 0.4729
H -1.5575 -0.8354 3.9062

Rotational constants (GHz): 1.657, 0.814, 0.620

Nc1ncc(S(=O)(=O)[C@@]23CCCCCN[C@@H]2CCSC3)cn1, C14H22N4O2S2:

44
Nc1ncc(S(=O)(=O)[C@@]23CCCCCN[C@@H]2CCSC3)cn1
H -2.0702 0.2953 1.2864
C -0.0711 -1.8961 -0.4606
C 1.6341 0.9278 -4.4734
H 0.8882 -1.8600 -0.9779
H 2.5995 0.4092 -6.1769
N 2.5651 1.0815 -5.4353
H -2.1448 -3.9736 0.9389
H -0.8225 -2.2515 -1.1628
C -0.4325 -0.5046 0.0930
H -0.1182 -1.3631 2.6672
N 0.9478 -0.2292 -4.4803
H -2.7442 -1.8307 0.1060
C 1.3703 1.8699 2.3828
H 1.3598 -0.3967 1.1841
H 1.1507 1.3449 4.4509
H 1.5162 -0.0221 3.4381
C 0.0699 -0.3850 -3.5004
H -1.1789 1.3263 3.1141
H 2.9927 1.9803 -5.5459
C 0.6112 1.7575 -2.6351
O -1.6777 1.6802 -0.7856
H 1.1608 2.8909 2.7093
H -0.3862 1.8811 1.1608
C -2.3452 -1.8254 1.1186
H -3.1862 -1.7421 1.8069
C 0.8493 0.2472 0.4642
H -0.5133 -1.2972 -3.5002
C 0.9267 0.8981 3.4803
C -0.5523 0.4958 3.4446
C -0.1269 0.5824 -2.5187
H -0.8633 0.2680 4.4670
H 1.4990 0.2756 -0.4128
C 0.6709 1.6571 1.0474
H 2.4537 1.8038 2.2570
S -1.3121 0.3708 -1.2483
C -1.6230 -3.1425 1.4089
S 0.1100 -3.1322 0.8423
C -1.4461 -0.5993 1.3092
H 1.0399 2.3967 0.3355
O -2.3278 -0.5045 -1.7684
H -1.5774 -3.3264 2.4797
N 1.4947 1.9453 -3.6036
H 0.4620 2.5684 -1.9335
N -0.8526 -0.6720 2.6264

Rotational constants (GHz): 0.401, 0.180, 0.156

CN(C[Si](C)(C)CF)c1ncsc1O[C@@H](CN)CCO, C12H24FN3O2SSi:

44
CN(C[Si](C)(C)CF)c1ncsc1O[C@@H](CN)CCO
C -1.8472 1.8569 -0.3925
H 2.9687 -0.8195 1.6303
N -1.4308 -0.0279 1.2145
H 0.2858 -3.6764 2.3136
H 3.2166 1.7400 0.6500
H -2.1200 1.1556 -1.1832
H -0.4296 0.0812 1.0690
N 1.9310 -0.1724 -1.9597
C 2.5795 -0.8902 0.6110
C 1.3966 0.1599 -3.0992
H 2.3160 1.3048 2.1182
H -0.1529 -3.6449 -0.6601
H 3.4422 -0.8629 -0.0646
H -2.2510 3.5764 -1.5849
C -4.0547 3.0993 -0.5426
H 1.5449 2.3073 0.8824
O -0.4235 2.1255 -0.4887
C -2.5451 3.1881 -0.6089
C -2.1149 1.2305 0.9666
C 2.9837 -3.8948 0.4624
C 1.3145 0.4791 -0.9203
C 0.2949 1.3184 -1.2956
C 2.2287 1.4792 1.0476
H 3.6625 -3.8373 1.3139
C 0.4324 -2.7352 -0.8091
H 2.5240 -4.8840 0.4678
H -2.1944 3.8963 0.1447
H 3.5739 -3.8031 -0.4501
S 0.1304 1.3160 -3.0212
C 0.7745 -2.7056 2.2019
H -3.1882 1.0679 1.0718
H -1.7521 -0.7303 0.5595
N 1.6993 0.2689 0.4151
O -4.4723 2.1127 -1.4791
H -0.2549 -1.8891 -0.8450
H 0.0170 -1.9317 2.3405
H -4.4846 4.0730 -0.7887
H 0.9233 -2.7982 -1.7794
F 1.7021 -2.5833 3.2572
H 1.7085 -0.2520 -4.0458
Si 1.6935 -2.5531 0.5553
H -4.3820 2.8332 0.4657
H -5.4295 2.0760 -1.4774
H -1.8166 1.9455 1.7371

Rotational constants (GHz): 0.422, 0.175, 0.150

CSc1cc(-c2ccncc2)n[nH]1, C9H9N3S:

22
CSc1cc(-c2ccncc2)n[nH]1
H 1.1953 -2.0439 3.3839
H 1.1972 -1.5258 5.0816
C -0.2050 0.2125 2.1687
C -0.3261 0.3104 -1.4806
H 0.1739 1.9070 -4.4182
N -0.5896 0.0051 -4.2665
N 0.3157 1.6019 0.4765
H 2.0505 -0.5545 3.8664
N 0.2985 1.4173 1.7973
C -0.1064 1.1270 -3.7223
C -0.5374 -0.4323 0.9954
H 0.6160 2.1456 2.4123
H 0.4409 2.2574 -1.9769
H -0.9749 -1.4104 0.9127
S -0.3499 -0.2482 3.8438
C 1.1856 -1.1854 4.0486
C 0.0444 1.3286 -2.3584
H -1.1368 -1.6908 -1.4140
H -1.3311 -1.8683 -3.8649
C -0.1899 0.4727 -0.0306
C -0.8304 -0.8626 -2.0370
C -0.9404 -0.9633 -3.4178

Rotational constants (GHz): 2.413, 0.308, 0.284